## Conformers, calculated (isolated molecules, atoms numbered as in the SMILES, hydrogens last, ±0.4 kJ/mol)

### NC(=O)N1[C@@H]2CCCC[C@@H]2C[C@@H]1/C=N\O

conformer,shape,ΔE (kJ/mol)
1,H16-N1-C2-O3 14°; N1-C2-N4-C5 -163°; C11-C12-C13-N14 129°; C13-N14-O15-H32 -179°; N4 on C5 equatorial; C11 on C10 axial; hydrogen bond N1-H···O15 2.13 Å,0.0
2,H16-N1-C2-O3 -150°; N1-C2-N4-C5 14°; C11-C12-C13-N14 72°; C13-N14-O15-H32 176°; N4 on C5 equatorial; C11 on C10 axial,4.6
3,H16-N1-C2-O3 155°; N1-C2-N4-C5 5°; C11-C12-C13-N14 70°; C13-N14-O15-H32 177°; N4 on C5 equatorial; C11 on C10 axial,6.8

### C[S@@](=O)CC(=O)CCCO

conformer,shape,ΔE (kJ/mol)
1,C1-S2-C4-C5 -65°; S2-C4-C5-O6 90°; C4-C5-C7-C8 155°; C5-C7-C8-C9 -68°; C7-C8-C9-O10 -59°; hydrogen bond O10-H···O3 1.92 Å,0.0
2,C1-S2-C4-C5 -173°; S2-C4-C5-O6 -87°; C4-C5-C7-C8 -150°; C5-C7-C8-C9 68°; C7-C8-C9-O10 61°; hydrogen bond O10-H···O3 1.95 Å,7.7
3,C1-S2-C4-C5 -48°; S2-C4-C5-O6 106°; C4-C5-C7-C8 174°; C5-C7-C8-C9 -81°; C7-C8-C9-O10 54°; hydrogen bond O10-H···O6 2.13 Å,8.2
4,C1-S2-C4-C5 -55°; S2-C4-C5-O6 73°; C4-C5-C7-C8 83°; C5-C7-C8-C9 -108°; C7-C8-C9-O10 57°; hydrogen bond O10-H···O3 1.86 Å,10.5
5,C1-S2-C4-C5 -160°; S2-C4-C5-O6 126°; C4-C5-C7-C8 150°; C5-C7-C8-C9 -64°; C7-C8-C9-O10 -56°; hydrogen bond O10-H···O3 1.93 Å,11.3

### CC(=O)/C=C/CCN

conformer,shape,ΔE (kJ/mol)
1,C1-C2-C4-C5 0°; C4-C5-C6-C7 124°; C5-C6-C7-N8 63°; C6-C7-N8-H18 72°,0.0
2,C1-C2-C4-C5 2°; C4-C5-C6-C7 113°; C5-C6-C7-N8 -64°; C6-C7-N8-H18 55°,0.1
3,C1-C2-C4-C5 1°; C4-C5-C6-C7 -116°; C5-C6-C7-N8 -176°; C6-C7-N8-H18 -66°,2.0
4,C1-C2-C4-C5 -1°; C4-C5-C6-C7 112°; C5-C6-C7-N8 60°; C6-C7-N8-H18 -76°,2.3
5,C1-C2-C4-C5 1°; C4-C5-C6-C7 -1°; C5-C6-C7-N8 178°; C6-C7-N8-H18 67°,3.2

### CC(=O)/C=C\CCN

conformer,shape,ΔE (kJ/mol)
1,C1-C2-C4-C5 162°; C4-C5-C6-C7 101°; C5-C6-C7-N8 -64°; C6-C7-N8-H18 64°,0.0
2,C1-C2-C4-C5 -163°; C4-C5-C6-C7 -89°; C5-C6-C7-N8 180°; C6-C7-N8-H18 -68°,2.2
3,C1-C2-C4-C5 167°; C4-C5-C6-C7 87°; C5-C6-C7-N8 -178°; C6-C7-N8-H18 61°,2.2
4,C1-C2-C4-C5 166°; C4-C5-C6-C7 91°; C5-C6-C7-N8 62°; C6-C7-N8-H18 -172°,3.6
5,C1-C2-C4-C5 1°; C4-C5-C6-C7 104°; C5-C6-C7-N8 -66°; C6-C7-N8-H18 -174°,5.9

### Cl/C=C/[C@@H]1C[C@H]1Cl

conformer,shape,ΔE (kJ/mol)
1,C2-C3-C4-C5 -22°,0.0
2,C2-C3-C4-C5 99°,2.3

### CN(C)[C@@H]1CC[C@@H]1C#N

conformer,shape,ΔE (kJ/mol)
1,C1-N2-C4-C5 -64°,0.0
2,C1-N2-C4-C5 178°,8.4
3,C1-N2-C4-C5 -178°,10.8
4,C1-N2-C4-C5 44°,13.7